Reaction thermochemistry (computed, isolated molecules, 298.15 K, machine-learned potential, ±3 kJ/mol)

| reaction | type | heat of reaction (kJ/mol) |
| --- | --- | --- |
| O=C(O)C(NF)C(F)F + methanol, CO -> COC(=O)C(NF)C(F)F + water, O | esterification with methanol | -24.5 |
| O=C(O)C(NF)C1CCC1 + methylamine, CN -> CNC(=O)C(NF)C1CCC1 + water, O | condensation of the acid with methylamine | -32.9 |